## Conformers, computed (gas phase, atoms numbered as in the SMILES, hydrogens last, machine-learned potential, ±0.4 kJ/mol)

### CO[C@@H](CO)c1cc(Cl)ccc1Sc1ncns1

conformer: shape, energy above the lowest (kJ/mol)
- 1: C1-O2-C3-C4 163°; O2-C3-C4-O5 -60°; C3-C4-O5-H25 53°; O2-C3-C6-C7 -26°; C11-C12-S13-C14 97°, 0.00
- 2: C1-O2-C3-C4 162°; O2-C3-C4-O5 -60°; C3-C4-O5-H25 52°; O2-C3-C6-C7 -28°; C11-C12-S13-C14 103°, 4.15
- 3: C1-O2-C3-C4 153°; O2-C3-C4-O5 -59°; C3-C4-O5-H25 57°; O2-C3-C6-C7 129°; C11-C12-S13-C14 -90°, 12.55
- 4: C1-O2-C3-C4 160°; O2-C3-C4-O5 -58°; C3-C4-O5-H25 53°; O2-C3-C6-C7 131°; C11-C12-S13-C14 -97°, 13.40
- 5: C1-O2-C3-C4 164°; O2-C3-C4-O5 177°; C3-C4-O5-H25 64°; O2-C3-C6-C7 -32°; C11-C12-S13-C14 101°, 15.01

### C=Cc1ccc(OC)o1

- 1: C1-C2-C3-C4 180°; C5-C6-O7-C8 -1°, 0.00
- 2: C1-C2-C3-C4 -179°; C5-C6-O7-C8 177°, 5.16
- 3: C1-C2-C3-C4 1°; C5-C6-O7-C8 0°, 7.02
- 4: C1-C2-C3-C4 0°; C5-C6-O7-C8 180°, 12.44

### CC/C=C/N(C)CCc1ccccc1

- 1: C1-C2-C3-C4 -116°; C3-C4-N5-C6 -7°; C4-N5-C7-C8 83°; N5-C7-C8-C9 -63°; C7-C8-C9-C10 108°, 0.00
- 2: C1-C2-C3-C4 114°; C3-C4-N5-C6 -7°; C4-N5-C7-C8 73°; N5-C7-C8-C9 -178°; C7-C8-C9-C10 90°, 1.22
- 3: C1-C2-C3-C4 -120°; C3-C4-N5-C6 -4°; C4-N5-C7-C8 65°; N5-C7-C8-C9 60°; C7-C8-C9-C10 74°, 1.39
- 4: C1-C2-C3-C4 116°; C3-C4-N5-C6 -3°; C4-N5-C7-C8 65°; N5-C7-C8-C9 60°; C7-C8-C9-C10 73°, 1.79
- 5: C1-C2-C3-C4 117°; C3-C4-N5-C6 -8°; C4-N5-C7-C8 82°; N5-C7-C8-C9 -63°; C7-C8-C9-C10 -72°, 1.98